Distorted molecules, calculated positions (Å), relaxed positions (Å), forces (eV/Å, ±0.009) and work on the way back, half of force times distance (eV). Atoms in the order of the SMILES, hydrogens last

C=COC/C=C/C(=O)OC

atom  x (Å)   y (Å)   z (Å)   x0 (Å)  y0 (Å)  z0 (Å)  Fx (eV/Å)  Fy (eV/Å)  Fz (eV/Å)  work (eV)
C1    -1.023  -3.447  2.287   -0.994  -3.453  2.285   0.410      0.612      -1.410     0.006
C2    -0.727  -3.110  1.012   -0.708  -3.117  1.026   0.075      1.223      1.561      0.007
O3    -0.400  -1.862  0.526   -0.418  -1.886  0.541   -0.285     -1.137     0.305      0.018
C4    -0.423  -0.822  1.477   -0.418  -0.838  1.485   0.483      -0.666     0.043      0.007
C5    -0.079  0.434   0.804   -0.079  0.445   0.814   -0.001     1.524      0.683      0.012
C6    0.192   0.582   -0.485  0.183   0.584   -0.485  0.253      0.018      -0.699     -0.001
C7    0.514   1.929   -1.044  0.510   1.920   -1.024  -0.402     0.854      2.234      0.019
O8    0.532   2.976   -0.394  0.565   2.944   -0.388  -0.031     -1.404     -0.893     0.019
O9    0.766   1.871   -2.332  0.744   1.857   -2.345  -0.570     -0.925     -0.345     0.015
C10   1.004   3.104   -2.928  1.066   3.114   -2.947  3.461      0.026      -1.719     0.124
H11   -1.031  -2.763  3.104   -1.029  -2.749  3.100   -0.062     0.276      0.303      0.001
H12   -1.222  -4.473  2.470   -1.203  -4.488  2.499   -0.168     -0.593     0.199      0.006
H13   -0.692  -3.842  0.260   -0.682  -3.847  0.231   0.018      -0.620     -0.949     0.015
H14   0.255   -1.050  2.312   0.309   -1.047  2.277   0.208      0.113      -0.214     0.010
H15   -1.390  -0.765  1.935   -1.403  -0.761  1.960   -0.835     0.153      0.182      0.008
H16   -0.087  1.354   1.428   -0.048  1.325   1.447   0.069      -0.717     -0.400     0.008
H17   0.194   -0.265  -1.168  0.168   -0.252  -1.167  0.035      0.258      0.147      0.001
H18   0.257   3.826   -2.805  0.251   3.818   -2.807  -1.330     0.724      0.219      0.001
H19   1.227   2.872   -4.005  1.217   2.905   -3.999  -0.548     0.364      1.028      0.012
H20   1.956   3.513   -2.507  1.969   3.525   -2.501  -0.783     -0.081     -0.276     -0.006

Sum of the work: 0.282 eV. Energy above the relaxed shape: 0.280 eV

COc1ccc([C@H](Br)CCO)cc1

atom  x (Å)   y (Å)   z (Å)   x0 (Å)  y0 (Å)  z0 (Å)  Fx (eV/Å)  Fy (eV/Å)  Fz (eV/Å)  work (eV)
C1    3.722   -1.938  1.169   3.722   -1.938  1.169   0.012      -0.044     -0.003     0.000
O2    3.203   -1.499  -0.071  3.203   -1.499  -0.071  -0.019     0.008      -0.009     0.000
C3    1.890   -1.149  -0.098  1.890   -1.149  -0.098  0.053      -0.009     -0.033     0.000
C4    1.044   -1.177  1.002   1.044   -1.177  1.002   -0.035     0.005      0.028      0.000
C5    -0.289  -0.791  0.848   -0.289  -0.791  0.848   -0.022     -0.002     0.019      0.000
C6    -0.788  -0.382  -0.379  -0.788  -0.382  -0.379  0.004      0.004      0.029      0.000
C7    -2.208  0.074   -0.493  -2.208  0.074   -0.493  0.102      0.193      0.197      0.000
Br8   -3.203  -1.105  -1.723  -3.203  -1.105  -1.723  0.014      0.061      0.007      0.000
C9    -2.368  1.507   -0.977  -2.368  1.507   -0.977  0.064      0.882      -0.128     0.000
C10   -1.696  2.566   -0.075  -1.686  2.485   -0.044  0.962      -5.528     1.990      0.260
O11   -2.293  2.353   1.237   -2.293  2.353   1.237   0.227      0.626      -0.660     0.000
C12   0.079   -0.364  -1.478  0.079   -0.364  -1.478  0.038      -0.007     -0.017     0.000
C13   1.400   -0.742  -1.343  1.400   -0.742  -1.343  -0.022     0.011      -0.025     0.000
H14   3.645   -1.159  1.929   3.645   -1.159  1.929   -0.002     0.016      0.011      0.000
H15   3.208   -2.836  1.516   3.208   -2.836  1.516   0.009      0.024      -0.004     0.000
H16   4.768   -2.166  0.990   4.768   -2.166  0.990   -0.014     -0.001     0.007      0.000
H17   1.395   -1.493  1.972   1.395   -1.493  1.972   0.001      0.003      0.002      0.000
H18   -0.947  -0.808  1.709   -0.947  -0.808  1.709   0.022      -0.001     -0.021     0.000
H19   -2.717  -0.056  0.457   -2.717  -0.056  0.457   0.013      -0.004     -0.015     0.000
H20   -1.941  1.611   -1.976  -1.941  1.611   -1.976  -0.064     -0.067     -0.057     0.000
H21   -3.429  1.748   -1.041  -3.429  1.748   -1.041  -0.032     -0.067     -0.059     0.000
H22   -1.812  3.500   -0.428  -1.812  3.500   -0.428  -0.499     3.235      -1.117     0.000
H23   -0.616  2.265   0.014   -0.616  2.265   0.014   -0.756     0.663      -0.245     0.000
H24   -1.837  2.930   1.851   -1.837  2.930   1.851   -0.046     -0.005     0.084      0.000
H25   -0.293  -0.072  -2.451  -0.293  -0.072  -2.451  -0.003     -0.001     0.001      0.000
H26   2.074   -0.738  -2.189  2.074   -0.738  -2.189  -0.008     0.001      0.018      0.000

Sum of the work: 0.260 eV. Energy above the relaxed shape: 0.246 eV